Torsional profiles (computed, isolated molecules, the rest relaxed at each angle, atoms numbered as in the SMILES, hydrogens last, ±0.1 kcal/mol):

**Nc1ccc(-c2ccc(F)cc2)s1**

| C4-C5-C6-C7 angle (degrees) | energy (kcal/mol) |
| --- | --- |
| 0 | 0.2 |
| 30 | 0.0 |
| 60 | 1.2 |
| 90 | 2.4 |
| 120 | 1.1 |
| 150 | 0.0 |
| 180 | 0.2 |
| 210 | 0.0 |
| 240 | 1.1 |
| 270 | 2.4 |
| 300 | 1.2 |
| 330 | 0.0 |

**CCC/C=C/F**

| C2-C3-C4-C5 angle (degrees) | energy (kcal/mol) |
| --- | --- |
| 0 | 0.6 |
| 30 | 1.6 |
| 60 | 2.4 |
| 90 | 0.9 |
| 120 | 0.0 |
| 150 | 1.1 |
| 180 | 2.4 |
| 210 | 1.1 |
| 240 | 0.0 |
| 270 | 0.9 |
| 300 | 2.4 |
| 330 | 1.6 |

**C[C@@H]1N[C@@H]1c1ccc(C(F)(F)F)cc1**

| N3-C4-C5-C6 angle (degrees) | energy (kcal/mol) |
| --- | --- |
| 0 | 0.0 |
| 30 | 0.6 |
| 60 | 2.3 |
| 90 | 4.8 |
| 120 | 5.2 |
| 150 | 1.7 |
| 180 | 0.0 |
| 210 | 0.6 |
| 240 | 2.4 |
| 270 | 5.0 |
| 300 | 5.2 |
| 330 | 1.9 |

**O=C1C=C(CCl)C(=O)O1**

| C3-C4-C5-Cl6 angle (degrees) | energy (kcal/mol) |
| --- | --- |
| 0 | 0.0 |
| 30 | 0.8 |
| 60 | 1.8 |
| 90 | 1.4 |
| 120 | 1.8 |
| 150 | 4.3 |
| 180 | 6.7 |
| 210 | 4.3 |
| 240 | 1.8 |
| 270 | 1.4 |
| 300 | 1.8 |
| 330 | 0.8 |

**CC#Cc1cccnc1CC**

| N8-C9-C10-C11 angle (degrees) | energy (kcal/mol) |
| --- | --- |
| 0 | 0.6 |
| 30 | 0.9 |
| 60 | 0.5 |
| 90 | 0.0 |
| 120 | 1.1 |
| 150 | 4.1 |
| 180 | 5.0 |
| 210 | 4.1 |
| 240 | 1.1 |
| 270 | 0.0 |
| 300 | 0.5 |
| 330 | 0.9 |